Computed enthalpies of homolysis (isolated molecules, 298.15 K, some bonds left out, from a machine-learned potential, ±2 kJ/mol)

c1ccc(CCOCC2CC2)cc1

| bond | radicals formed | enthalpy of homolysis (kJ/mol) |
| --- | --- | --- |
| C-H | [c]1ccc(CCOCC2CC2)cc1 + [H] | 471.7 |
| C-H | [c]1cccc(CCOCC2CC2)c1 + [H] | 470.0 |
| C-H | [c]1ccccc1CCOCC1CC1 + [H] | 469.9 |
| C-H | [CH]1CC1COCCc1ccccc1 + [H] | 456.0 |
| C-H | c1ccc(CCOC[C]2CC2)cc1 + [H] | 448.1 |
| C-C | [c]1ccccc1 + [CH2]COCC1CC1 | 433.6 |
| C-C | [CH2]OCCc1ccccc1 + [CH]1CC1 | 400.4 |
| C-H | [CH](Cc1ccccc1)OCC1CC1 + [H] | 399.1 |
| C-H | [CH](OCCc1ccccc1)C1CC1 + [H] | 390.0 |
| C-H | [CH](COCC1CC1)c1ccccc1 + [H] | 375.7 |
| C-O | [CH2]Cc1ccccc1 + [O]CC1CC1 | 360.1 |
| C-O | [O]CCc1ccccc1 + [CH2]C1CC1 | 347.9 |
| C-C | [CH2]c1ccccc1 + [CH2]OCC1CC1 | 313.0 |

CC(C)(C)CNC(=O)CC(F)F

| bond | radicals formed | enthalpy of homolysis (kJ/mol) |
| --- | --- | --- |
| C-F | CC(C)(C)CNC(=O)C[CH]F + [F] | 506.9 |
| N-H | CC(C)(C)C[N]C(=O)CC(F)F + [H] | 453.4 |
| C-H | CC(C)(C)CNC(=O)C[C](F)F + [H] | 427.4 |
| C-H | [CH2]C(C)(C)CNC(=O)CC(F)F + [H] | 426.6 |
| C-N | CC(C)(C)C[NH] + O=[C]CC(F)F | 416.0 |
| C-N | [CH2]C(C)(C)C + [NH]C(=O)CC(F)F | 415.2 |
| C-H | CC(C)(C)CNC(=O)[CH]C(F)F + [H] | 413.1 |
| C-H | CC(C)(C)[CH]NC(=O)CC(F)F + [H] | 399.6 |
| C-C | [CH2]C(=O)NCC(C)(C)C + F[CH]F | 386.3 |
| C-C | CC(C)(C)CN[C]=O + [CH2]C(F)F | 375.6 |
| C-C | [CH3] + C[C](C)CNC(=O)CC(F)F | 369.0 |
| C-C | C[C](C)C + [CH2]NC(=O)CC(F)F | 344.4 |

C=CC(CCl)SC#N

| bond | radicals formed | enthalpy of homolysis (kJ/mol) |
| --- | --- | --- |
| C-H | [CH]=CC(CCl)SC#N + [H] | 467.5 |
| C-H | C=[C]C(CCl)SC#N + [H] | 453.1 |
| C-S | C=CC([S])CCl + [C]#N | 424.3 |
| C-H | C=CC([CH]Cl)SC#N + [H] | 404.2 |
| C-C | [CH]=C + N#CS[CH]CCl | 400.4 |
| C-H | C=C[C](CCl)SC#N + [H] | 350.9 |
| C-Cl | [CH2]C(C=C)SC#N + [Cl] | 345.1 |
| C-C | C=C[CH]SC#N + [CH2]Cl | 300.8 |
| C-S | C=C[CH]CCl + N#C[S] | 234.3 |

C=COC(C=CS)C1CC1

| bond | radicals formed | enthalpy of homolysis (kJ/mol) |
| --- | --- | --- |
| C-H | [CH]=COC(C=CS)C1CC1 + [H] | 476.0 |
| C-H | C=COC([C]=CS)C1CC1 + [H] | 460.1 |
| C-H | C=[C]OC(C=CS)C1CC1 + [H] | 459.3 |
| C-H | C=COC(C=CS)C1[CH]C1 + [H] | 456.1 |
| C-H | C=COC(C=CS)[C]1CC1 + [H] | 448.4 |
| C-H | C=COC(C=[C]S)C1CC1 + [H] | 439.8 |
| C-O | [CH]=C + [O]C(C=CS)C1CC1 | 425.5 |
| C-C | C=CO[CH]C1CC1 + [CH]=CS | 406.6 |
| C-S | [CH]=CC(OC=C)C1CC1 + [SH] | 367.0 |
| C-H | C=CO[C](C=CS)C1CC1 + [H] | 349.6 |
| C-C | C=CO[CH]C=CS + [CH]1CC1 | 341.2 |
| S-H | C=COC(C=C[S])C1CC1 + [H] | 333.8 |
| C-O | C=C[O] + SC=C[CH]C1CC1 | 203.7 |

COC(=O)c1ccc2ccc(OC(C)=O)cc2n1

| bond | radicals formed | enthalpy of homolysis (kJ/mol) |
| --- | --- | --- |
| C-H | COC(=O)c1ccc2ccc(OC(C)=O)[c]c2n1 + [H] | 490.9 |
| C-H | COC(=O)c1[c]cc2ccc(OC(C)=O)cc2n1 + [H] | 481.8 |
| C-H | COC(=O)c1ccc2c[c]c(OC(C)=O)cc2n1 + [H] | 477.5 |
| C-H | COC(=O)c1ccc2[c]cc(OC(C)=O)cc2n1 + [H] | 474.2 |
| C-H | COC(=O)c1c[c]c2ccc(OC(C)=O)cc2n1 + [H] | 471.9 |
| C-O | C[O] + CC(=O)Oc1ccc2ccc([C]=O)nc2c1 | 420.2 |
| C-O | COC(=O)c1ccc2cc[c]cc2n1 + CC([O])=O | 419.1 |
| C-C | CO[C]=O + CC(=O)Oc1ccc2cc[c]nc2c1 | 415.1 |
| C-H | [CH2]OC(=O)c1ccc2ccc(OC(C)=O)cc2n1 + [H] | 414.6 |
| C-H | [CH2]C(=O)Oc1ccc2ccc(C(=O)OC)nc2c1 + [H] | 412.2 |
| C-C | COC(=O)c1ccc2ccc(O[C]=O)cc2n1 + [CH3] | 391.3 |
| C-O | [CH3] + CC(=O)Oc1ccc2ccc(C([O])=O)nc2c1 | 366.4 |
| C-O | COC(=O)c1ccc2ccc([O])cc2n1 + C[C]=O | 317.8 |

Fc1ccc2ccc(C(F)(F)F)cc2n1

| bond | radicals formed | enthalpy of homolysis (kJ/mol) |
| --- | --- | --- |
| C-F | [F] + FC(F)(F)c1ccc2cc[c]nc2c1 | 527.1 |
| C-F | F[C](F)c1ccc2ccc(F)nc2c1 + [F] | 492.7 |
| C-H | Fc1ccc2ccc(C(F)(F)F)[c]c2n1 + [H] | 488.7 |
| C-H | Fc1[c]cc2ccc(C(F)(F)F)cc2n1 + [H] | 482.1 |
| C-H | Fc1ccc2c[c]c(C(F)(F)F)cc2n1 + [H] | 480.1 |
| C-H | Fc1c[c]c2ccc(C(F)(F)F)cc2n1 + [H] | 475.4 |
| C-H | Fc1ccc2[c]cc(C(F)(F)F)cc2n1 + [H] | 475.3 |
| C-C | Fc1ccc2cc[c]cc2n1 + F[C](F)F | 460.3 |

N#CCNC(=S)NCCO

| bond | radicals formed | enthalpy of homolysis (kJ/mol) |
| --- | --- | --- |
| C-C | [C]#N + [CH2]NC(=S)NCCO | 458.8 |
| O-H | N#CCNC(=S)NCC[O] + [H] | 447.1 |
| N-H | N#CCNC(=S)[N]CCO + [H] | 412.0 |
| N-H | N#CC[N]C(=S)NCCO + [H] | 410.6 |
| C-H | N#CCNC(=S)NC[CH]O + [H] | 406.1 |
| C-O | [CH2]CNC(=S)NCC#N + [OH] | 405.0 |
| C-H | N#CCNC(=S)N[CH]CO + [H] | 392.5 |
| C-N | N#CCN[C]=S + [NH]CCO | 387.1 |
| C-N | N#CC[NH] + OCCN[C]=S | 382.7 |
| C-H | N#C[CH]NC(=S)NCCO + [H] | 353.4 |
| C-N | N#CCNC([NH])=S + [CH2]CO | 349.6 |
| C-C | [CH2]NC(=S)NCC#N + [CH2]O | 342.3 |
| C-N | [CH2]C#N + [NH]C(=S)NCCO | 297.4 |

COC(=O)C(N)CCF

| bond | radicals formed | enthalpy of homolysis (kJ/mol) |
| --- | --- | --- |
| C-F | [CH2]CC(N)C(=O)OC + [F] | 475.3 |
| N-H | COC(=O)C([NH])CCF + [H] | 428.9 |
| C-H | COC(=O)C(N)[CH]CF + [H] | 426.6 |
| C-H | COC(=O)C(N)C[CH]F + [H] | 419.2 |
| C-O | C[O] + NC([C]=O)CCF | 418.0 |
| C-H | [CH2]OC(=O)C(N)CCF + [H] | 416.5 |
| C-C | [CH2]C(N)C(=O)OC + [CH2]F | 389.8 |
| C-C | CO[C]=O + N[CH]CCF | 359.9 |
| C-N | COC(=O)[CH]CCF + [NH2] | 339.2 |
| C-H | COC(=O)[C](N)CCF + [H] | 329.6 |
| C-C | COC(=O)[CH]N + [CH2]CF | 301.9 |